Calculated deprotonation enthalpies (isolated molecules, 298.15 K, machine-learned potential, ±0.5 kcal/mol)

CC(=NO)N1CCCO1:

ion formed	atom	deprotonation enthalpy (kcal/mol)
CC(=N[O-])N1CCCO1	O	359.8

CC(=O)NCNC(=O)c1ccccc1:

ion formed	atom	deprotonation enthalpy (kcal/mol)
CC(=O)NC[N-]C(=O)c1ccccc1	N	344.6
CC(=O)[N-]CNC(=O)c1ccccc1	N	348.3
[CH2-]C(=O)NCNC(=O)c1ccccc1	C	365.0

CCC1CC(CN)CCC1CN:

ion formed	atom	deprotonation enthalpy (kcal/mol)
CCC1CC(CN)CCC1C[NH-]	N	392.8
CCC1CC(C[NH-])CCC1CN	N	393.7

CSC1CN(C(=O)O)CCO1:

ion formed	atom	deprotonation enthalpy (kcal/mol)
CSC1CN(C(=O)[O-])CCO1	O	339.9

Cc1ccc(C=CC(O)C(N)=O)cc1:

ion formed	atom	deprotonation enthalpy (kcal/mol)
Cc1ccc(C=CC(O)C([NH-])=O)cc1	N	349.3
Cc1ccc(C=C[C-](O)C(N)=O)cc1	C	350.9
Cc1ccc(C=CC([O-])C(N)=O)cc1	O	354.2

CC(=O)NCC=CC(=O)Cc1ccccc1:

ion formed	atom	deprotonation enthalpy (kcal/mol)
CC(=O)NCC=CC(=O)[CH-]c1ccccc1	C	334.7
CC(=O)[N-]CC=CC(=O)Cc1ccccc1	N	347.9
[CH2-]C(=O)NCC=CC(=O)Cc1ccccc1	C	365.5

O=C(O)C1CNC1=O:

ion formed	atom	deprotonation enthalpy (kcal/mol)
O=C([O-])C1CNC1=O	O	337.3
O=C(O)C1C[N-]C1=O	N	340.8
O=C(O)[C-]1CNC1=O	C	343.0

N#CCC1CCC=CC1O:

ion formed	atom	deprotonation enthalpy (kcal/mol)
N#CCC1CCC=CC1[O-]	O	360.2
N#C[CH-]C1CCC=CC1O	C	364.1

C=CC=C(CC#N)C(=O)C1CC1:

ion formed	atom	deprotonation enthalpy (kcal/mol)
C=CC=C([CH-]C#N)C(=O)C1CC1	C	345.7
C=CC=C(CC#N)C(=O)[C-]1CC1	C	366.0

CP(C)(=O)CC(=O)NCBr:

ion formed	atom	deprotonation enthalpy (kcal/mol)
CP(C)(=O)[CH-]C(=O)NCBr	C	344.4

NCCOCS:

ion formed	atom	deprotonation enthalpy (kcal/mol)
NCCOC[S-]	S	346.3
[NH-]CCOCS	N	390.0

COC1CCC(S(C)(=O)=O)C(SC)C1:

ion formed	atom	deprotonation enthalpy (kcal/mol)
COC1CC[C-](S(C)(=O)=O)C(SC)C1	C	359.0
[CH2-]S(=O)(=O)C1CCC(OC)CC1SC	C	366.0